**Bonds broken and formed, computed (gas phase, 298.15 K, bond dissociation enthalpies in kcal/mol, ±0.5 kcal/mol)**

C=CCCC(N)(N)C#N + [H][H] -> C=CCCC(N)C#N + N
Broken: C-N in C=CCCC(N)(N)C#N 73.0, H-H in [H][H] 104.1
Formed: C-H in C=CCCC(N)C#N 84.0, N-H in N 107.2
ΔH = 177.1 - 191.2 = -14.1 kcal/mol